Conformers of S=C=NCS (computed, gas phase, atoms numbered as in the SMILES, hydrogens last, machine-learned potential, ±0.004 eV)

conformer	shape	ΔE (eV)
1	C2-N3-C4-S5 16°; N3-C4-S5-H8 -70°	0.000
2	C2-N3-C4-S5 -171°; N3-C4-S5-H8 -69°	0.064
3	C2-N3-C4-S5 26°; N3-C4-S5-H8 177°	0.099
4	C2-N3-C4-S5 -179°; N3-C4-S5-H8 180°	0.137